## Computed bonds broken and formed (gas phase, 298.15 K, bond dissociation enthalpies in kJ/mol, ±2 kJ/mol)

CS(=O)(=O)C(Cl)CO + N -> NCl + CS(=O)(=O)CCO
Broken: Cl-C in CS(=O)(=O)C(Cl)CO 341.2, N-H in N 448.6
Formed: Cl-N in NCl 256.4, C-H in CS(=O)(=O)CCO 423.2
ΔH = 789.8 - 679.6 = 110.2 kJ/mol

O=[N+]([O-])C(Cl)CO + Cl -> OCCl + O=[N+]([O-])CCl
Broken: C-C in O=[N+]([O-])C(Cl)CO 352.0, Cl-H in Cl 431.1
Formed: C-Cl in OCCl 348.1, C-H in O=[N+]([O-])CCl 391.6
ΔH = 783.1 - 739.7 = 43.4 kJ/mol

OCC(Cl)B(O)O + CCl -> CO + OB(O)C(Cl)CCl
Broken: O-C in OCC(Cl)B(O)O 401.5, C-Cl in CCl 349.7
Formed: O-C in CO 384.1, C-Cl in OB(O)C(Cl)CCl 350.7
ΔH = 751.2 - 734.8 = 16.4 kJ/mol

OCC(Cl)C(F)(F)F + N -> NO + CC(Cl)C(F)(F)F
Broken: O-C in OCC(Cl)C(F)(F)F 395.3, N-H in N 448.6
Formed: O-N in NO 265.9, C-H in CC(Cl)C(F)(F)F 430.0
ΔH = 843.9 - 695.9 = 148.0 kJ/mol

OCC(Cl)C(F)F + Cl -> OCC(Cl)C(F)(F)Cl + [H][H]
Broken: C-H in OCC(Cl)C(F)F 423.5, Cl-H in Cl 431.1
Formed: C-Cl in OCC(Cl)C(F)(F)Cl 350.0, H-H in [H][H] 435.4
ΔH = 854.6 - 785.4 = 69.2 kJ/mol